# Conformers of CC(C)C[P@@](C)c1cccc2cccc(NCc3cnccn3)c12, computed (gas phase, atoms numbered as in the SMILES, hydrogens last, ±0.4 kJ/mol)

conformer	shape	relative energy (kJ/mol)
1	C1-C2-C4-P5 177°; C2-C4-P5-C6 95°; C4-P5-C7-C8 -107°; C14-C15-N16-C17 -7°; C15-N16-C17-C18 77°	0.0
2	C1-C2-C4-P5 67°; C2-C4-P5-C6 100°; C4-P5-C7-C8 -49°; C14-C15-N16-C17 15°; C15-N16-C17-C18 62°	5.2
3	C1-C2-C4-P5 -174°; C2-C4-P5-C6 166°; C4-P5-C7-C8 -57°; C14-C15-N16-C17 18°; C15-N16-C17-C18 167°	5.5
4	C1-C2-C4-P5 -147°; C2-C4-P5-C6 -37°; C4-P5-C7-C8 4°; C14-C15-N16-C17 7°; C15-N16-C17-C18 66°	10.8
5	C1-C2-C4-P5 -174°; C2-C4-P5-C6 168°; C4-P5-C7-C8 -48°; C14-C15-N16-C17 -56°; C15-N16-C17-C18 -71°	11.5